Bond strengths (computed, isolated molecules, 298.15 K, some bonds left out, ±2 kJ/mol):

CCCC=CC(=O)COC:

{"bond": "C-H", "radicals_formed": "CCCC=[C]C(=O)COC + [H] (hydrogen atom)", "bond_dissociation_enthalpy_kj_per_mol": 466.5}
{"bond": "C-H", "radicals_formed": "CCC[C]=CC(=O)COC + [H] (hydrogen atom)", "bond_dissociation_enthalpy_kj_per_mol": 449.9}
{"bond": "C-C", "radicals_formed": "[CH2]CC + [CH]=CC(=O)COC", "bond_dissociation_enthalpy_kj_per_mol": 425.8}
{"bond": "C-H", "radicals_formed": "[CH2]CCC=CC(=O)COC + [H] (hydrogen atom)", "bond_dissociation_enthalpy_kj_per_mol": 425.3}
{"bond": "C-H", "radicals_formed": "C[CH]CC=CC(=O)COC + [H] (hydrogen atom)", "bond_dissociation_enthalpy_kj_per_mol": 414.2}
{"bond": "C-C", "radicals_formed": "[CH]=CCCC + COC[C]=O", "bond_dissociation_enthalpy_kj_per_mol": 403.7}
{"bond": "C-H", "radicals_formed": "[CH2]OCC(=O)C=CCCC + [H] (hydrogen atom)", "bond_dissociation_enthalpy_kj_per_mol": 403.2}
{"bond": "C-C", "radicals_formed": "[CH3] (methyl radical) + [CH2]CC=CC(=O)COC", "bond_dissociation_enthalpy_kj_per_mol": 376.6}
{"bond": "C-H", "radicals_formed": "CCCC=CC(=O)[CH]OC + [H] (hydrogen atom)", "bond_dissociation_enthalpy_kj_per_mol": 350.2}
{"bond": "C-O", "radicals_formed": "CCCC=CC(=O)C[O] + [CH3] (methyl radical)", "bond_dissociation_enthalpy_kj_per_mol": 346.4}
{"bond": "C-H", "radicals_formed": "CC[CH]C=CC(=O)COC + [H] (hydrogen atom)", "bond_dissociation_enthalpy_kj_per_mol": 343.4}
{"bond": "C-C", "radicals_formed": "CCCC=C[C]=O + [CH2]OC", "bond_dissociation_enthalpy_kj_per_mol": 325.7}
{"bond": "C-O", "radicals_formed": "[CH2]C(=O)C=CCCC + C[O] (methoxy radical)", "bond_dissociation_enthalpy_kj_per_mol": 324.9}
{"bond": "C-C", "radicals_formed": "[CH2]C (ethyl radical) + [CH2]C=CC(=O)COC", "bond_dissociation_enthalpy_kj_per_mol": 296.3}

CCN=CC[N+](=O)[O-]:

{"bond": "C-H", "radicals_formed": "[CH2]CN=CC[N+](=O)[O-] + [H] (hydrogen atom)", "bond_dissociation_enthalpy_kj_per_mol": 428.6}
{"bond": "C-H", "radicals_formed": "CCN=[C]C[N+](=O)[O-] + [H] (hydrogen atom)", "bond_dissociation_enthalpy_kj_per_mol": 412.1}
{"bond": "C-H", "radicals_formed": "CCN=C[CH][N+](=O)[O-] + [H] (hydrogen atom)", "bond_dissociation_enthalpy_kj_per_mol": 369.3}
{"bond": "C-C", "radicals_formed": "[CH]=NCC + [CH2][N+](=O)[O-]", "bond_dissociation_enthalpy_kj_per_mol": 368.9}
{"bond": "C-H", "radicals_formed": "C[CH]N=CC[N+](=O)[O-] + [H] (hydrogen atom)", "bond_dissociation_enthalpy_kj_per_mol": 355.0}
{"bond": "C-C", "radicals_formed": "[CH3] (methyl radical) + [CH2]N=CC[N+](=O)[O-]", "bond_dissociation_enthalpy_kj_per_mol": 328.1}
{"bond": "C-N", "radicals_formed": "[CH2]C (ethyl radical) + [N]=CC[N+](=O)[O-]", "bond_dissociation_enthalpy_kj_per_mol": 324.7}
{"bond": "C-N", "radicals_formed": "[CH2]C=NCC + O=[N+][O-]", "bond_dissociation_enthalpy_kj_per_mol": 201.0}

CC(C)(C)C1CCC2CCCCC21:

{"bond": "C-H", "radicals_formed": "[CH2]C(C)(C)C1CCC2CCCCC21 + [H] (hydrogen atom)", "bond_dissociation_enthalpy_kj_per_mol": 426.0}
{"bond": "C-H", "radicals_formed": "CC(C)(C)C1CCC2[CH]CCCC21 + [H] (hydrogen atom)", "bond_dissociation_enthalpy_kj_per_mol": 417.3}
{"bond": "C-H", "radicals_formed": "CC(C)(C)C1C[CH]C2CCCCC21 + [H] (hydrogen atom)", "bond_dissociation_enthalpy_kj_per_mol": 415.3}
{"bond": "C-H", "radicals_formed": "CC(C)(C)C1CCC2C[CH]CCC21 + [H] (hydrogen atom)", "bond_dissociation_enthalpy_kj_per_mol": 412.9}
{"bond": "C-H", "radicals_formed": "CC(C)(C)C1CCC2CC[CH]CC21 + [H] (hydrogen atom)", "bond_dissociation_enthalpy_kj_per_mol": 412.6}
{"bond": "C-H", "radicals_formed": "CC(C)(C)C1CCC2CCC[CH]C21 + [H] (hydrogen atom)", "bond_dissociation_enthalpy_kj_per_mol": 411.3}
{"bond": "C-H", "radicals_formed": "CC(C)(C)C1[CH]CC2CCCCC21 + [H] (hydrogen atom)", "bond_dissociation_enthalpy_kj_per_mol": 403.3}
{"bond": "C-H", "radicals_formed": "CC(C)(C)C1CC[C]2CCCCC21 + [H] (hydrogen atom)", "bond_dissociation_enthalpy_kj_per_mol": 398.7}
{"bond": "C-H", "radicals_formed": "CC(C)(C)[C]1CCC2CCCCC12 + [H] (hydrogen atom)", "bond_dissociation_enthalpy_kj_per_mol": 397.3}
{"bond": "C-H", "radicals_formed": "CC(C)(C)C1CCC2CCCC[C]21 + [H] (hydrogen atom)", "bond_dissociation_enthalpy_kj_per_mol": 395.8}
{"bond": "C-C", "radicals_formed": "[CH3] (methyl radical) + C[C](C)C1CCC2CCCCC21", "bond_dissociation_enthalpy_kj_per_mol": 355.8}
{"bond": "C-C", "radicals_formed": "C[C](C)C (tert-butyl radical) + [CH]1CCC2CCCCC12", "bond_dissociation_enthalpy_kj_per_mol": 342.6}

PC=CS:

{"bond": "C-H", "radicals_formed": "PC=[C]S + [H] (hydrogen atom)", "bond_dissociation_enthalpy_kj_per_mol": 431.8}
{"bond": "C-H", "radicals_formed": "P[C]=CS + [H] (hydrogen atom)", "bond_dissociation_enthalpy_kj_per_mol": 427.9}
{"bond": "C-S", "radicals_formed": "[CH]=CP + [SH] (sulfanyl radical)", "bond_dissociation_enthalpy_kj_per_mol": 357.5}
{"bond": "C-P", "radicals_formed": "[PH2] + [CH]=CS", "bond_dissociation_enthalpy_kj_per_mol": 344.3}
{"bond": "S-H", "radicals_formed": "PC=C[S] + [H] (hydrogen atom)", "bond_dissociation_enthalpy_kj_per_mol": 331.1}
{"bond": "P-H", "radicals_formed": "[PH]C=CS + [H] (hydrogen atom)", "bond_dissociation_enthalpy_kj_per_mol": 309.4}

COC1CC(C)CO1:

{"bond": "C-H", "radicals_formed": "[CH2]C1COC(OC)C1 + [H] (hydrogen atom)", "bond_dissociation_enthalpy_kj_per_mol": 424.0}
{"bond": "C-H", "radicals_formed": "COC1[CH]C(C)CO1 + [H] (hydrogen atom)", "bond_dissociation_enthalpy_kj_per_mol": 418.5}
{"bond": "C-H", "radicals_formed": "[CH2]OC1CC(C)CO1 + [H] (hydrogen atom)", "bond_dissociation_enthalpy_kj_per_mol": 405.4}
{"bond": "C-H", "radicals_formed": "CO[C]1CC(C)CO1 + [H] (hydrogen atom)", "bond_dissociation_enthalpy_kj_per_mol": 403.8}
{"bond": "C-H", "radicals_formed": "COC1C[C](C)CO1 + [H] (hydrogen atom)", "bond_dissociation_enthalpy_kj_per_mol": 403.6}
{"bond": "C-H", "radicals_formed": "COC1CC(C)[CH]O1 + [H] (hydrogen atom)", "bond_dissociation_enthalpy_kj_per_mol": 396.3}
{"bond": "C-O", "radicals_formed": "C[O] (methoxy radical) + CC1C[CH]OC1", "bond_dissociation_enthalpy_kj_per_mol": 375.5}
{"bond": "C-C", "radicals_formed": "COC1C[CH]CO1 + [CH3] (methyl radical)", "bond_dissociation_enthalpy_kj_per_mol": 368.3}
{"bond": "C-O", "radicals_formed": "[CH3] (methyl radical) + CC1COC([O])C1", "bond_dissociation_enthalpy_kj_per_mol": 351.8}

OC(=Cc1ccncc1)Cc1ccc(Cl)cc1:

{"bond": "C-C", "radicals_formed": "[CH]=C(O)Cc1ccc(Cl)cc1 + [c]1ccncc1", "bond_dissociation_enthalpy_kj_per_mol": 495.0}
{"bond": "C-H", "radicals_formed": "OC(=Cc1ccncc1)Cc1c[c]c(Cl)cc1 + [H] (hydrogen atom)", "bond_dissociation_enthalpy_kj_per_mol": 478.9}
{"bond": "C-H", "radicals_formed": "OC(=Cc1ccncc1)Cc1[c]cc(Cl)cc1 + [H] (hydrogen atom)", "bond_dissociation_enthalpy_kj_per_mol": 473.0}
{"bond": "C-O", "radicals_formed": "[OH] (hydroxyl radical) + Clc1ccc(C[C]=Cc2ccncc2)cc1", "bond_dissociation_enthalpy_kj_per_mol": 457.1}
{"bond": "C-H", "radicals_formed": "OC(=Cc1[c]cncc1)Cc1ccc(Cl)cc1 + [H] (hydrogen atom)", "bond_dissociation_enthalpy_kj_per_mol": 454.1}
{"bond": "C-H", "radicals_formed": "OC(=[C]c1ccncc1)Cc1ccc(Cl)cc1 + [H] (hydrogen atom)", "bond_dissociation_enthalpy_kj_per_mol": 449.8}
{"bond": "C-H", "radicals_formed": "OC(=Cc1c[c]ncc1)Cc1ccc(Cl)cc1 + [H] (hydrogen atom)", "bond_dissociation_enthalpy_kj_per_mol": 448.6}
{"bond": "C-Cl", "radicals_formed": "OC(=Cc1ccncc1)Cc1cc[c]cc1 + [Cl] (chlorine atom)", "bond_dissociation_enthalpy_kj_per_mol": 406.3}
{"bond": "C-C", "radicals_formed": "O[C]=Cc1ccncc1 + [CH2]c1ccc(Cl)cc1", "bond_dissociation_enthalpy_kj_per_mol": 375.9}
{"bond": "C-C", "radicals_formed": "[CH2]C(O)=Cc1ccncc1 + Clc1cc[c]cc1", "bond_dissociation_enthalpy_kj_per_mol": 367.4}
{"bond": "C-H", "radicals_formed": "OC([CH]c1ccc(Cl)cc1)=Cc1ccncc1 + [H] (hydrogen atom)", "bond_dissociation_enthalpy_kj_per_mol": 343.6}
{"bond": "O-H", "radicals_formed": "[O]C(=Cc1ccncc1)Cc1ccc(Cl)cc1 + [H] (hydrogen atom)", "bond_dissociation_enthalpy_kj_per_mol": 329.2}

C=CC(OC(=O)Cc1cccs1)S(C)(=O)=O:

{"bond": "C-H", "radicals_formed": "C=CC(OC(=O)Cc1cc[c]s1)S(C)(=O)=O + [H] (hydrogen atom)", "bond_dissociation_enthalpy_kj_per_mol": 493.2}
{"bond": "C-H", "radicals_formed": "C=CC(OC(=O)Cc1[c]ccs1)S(C)(=O)=O + [H] (hydrogen atom)", "bond_dissociation_enthalpy_kj_per_mol": 488.0}
{"bond": "C-H", "radicals_formed": "C=CC(OC(=O)Cc1c[c]cs1)S(C)(=O)=O + [H] (hydrogen atom)", "bond_dissociation_enthalpy_kj_per_mol": 484.1}
{"bond": "C-H", "radicals_formed": "[CH]=CC(OC(=O)Cc1cccs1)S(C)(=O)=O + [H] (hydrogen atom)", "bond_dissociation_enthalpy_kj_per_mol": 470.9}
{"bond": "C-H", "radicals_formed": "C=[C]C(OC(=O)Cc1cccs1)S(C)(=O)=O + [H] (hydrogen atom)", "bond_dissociation_enthalpy_kj_per_mol": 467.2}
{"bond": "C-H", "radicals_formed": "[CH2]S(=O)(=O)C(C=C)OC(=O)Cc1cccs1 + [H] (hydrogen atom)", "bond_dissociation_enthalpy_kj_per_mol": 439.5}
{"bond": "C-C", "radicals_formed": "[CH2]C(=O)OC(C=C)S(C)(=O)=O + [c]1cccs1", "bond_dissociation_enthalpy_kj_per_mol": 438.6}
{"bond": "C-C", "radicals_formed": "[CH]=C (vinyl radical) + CS(=O)(=O)[CH]OC(=O)Cc1cccs1", "bond_dissociation_enthalpy_kj_per_mol": 429.2}
{"bond": "C-H", "radicals_formed": "C=C[C](OC(=O)Cc1cccs1)S(C)(=O)=O + [H] (hydrogen atom)", "bond_dissociation_enthalpy_kj_per_mol": 368.9}
{"bond": "C-H", "radicals_formed": "C=CC(OC(=O)[CH]c1cccs1)S(C)(=O)=O + [H] (hydrogen atom)", "bond_dissociation_enthalpy_kj_per_mol": 349.6}
{"bond": "C-C", "radicals_formed": "C=CC(O[C]=O)S(C)(=O)=O + [CH2]c1cccs1", "bond_dissociation_enthalpy_kj_per_mol": 339.5}
{"bond": "C-O", "radicals_formed": "C=C[CH]S(C)(=O)=O + [O]C(=O)Cc1cccs1", "bond_dissociation_enthalpy_kj_per_mol": 314.8}
{"bond": "C-S", "radicals_formed": "C=CC(OC(=O)Cc1cccs1)[S](=O)=O + [CH3] (methyl radical)", "bond_dissociation_enthalpy_kj_per_mol": 305.0}
{"bond": "C-S", "radicals_formed": "C=C[CH]OC(=O)Cc1cccs1 + C[S](=O)=O", "bond_dissociation_enthalpy_kj_per_mol": 229.8}

O=[N+]([O-])c1ccc(CO)nc1:

{"bond": "C-H", "radicals_formed": "O=[N+]([O-])c1[c]cc(CO)nc1 + [H] (hydrogen atom)", "bond_dissociation_enthalpy_kj_per_mol": 483.3}
{"bond": "C-H", "radicals_formed": "O=[N+]([O-])c1c[c]c(CO)nc1 + [H] (hydrogen atom)", "bond_dissociation_enthalpy_kj_per_mol": 477.1}
{"bond": "C-H", "radicals_formed": "O=[N+]([O-])c1[c]nc(CO)cc1 + [H] (hydrogen atom)", "bond_dissociation_enthalpy_kj_per_mol": 461.2}
{"bond": "O-H", "radicals_formed": "[O]Cc1ccc([N+](=O)[O-])cn1 + [H] (hydrogen atom)", "bond_dissociation_enthalpy_kj_per_mol": 444.2}
{"bond": "C-C", "radicals_formed": "O=[N+]([O-])c1cc[c]nc1 + [CH2]O", "bond_dissociation_enthalpy_kj_per_mol": 411.9}
{"bond": "C-O", "radicals_formed": "[CH2]c1ccc([N+](=O)[O-])cn1 + [OH] (hydroxyl radical)", "bond_dissociation_enthalpy_kj_per_mol": 348.9}
{"bond": "C-H", "radicals_formed": "O=[N+]([O-])c1ccc([CH]O)nc1 + [H] (hydrogen atom)", "bond_dissociation_enthalpy_kj_per_mol": 323.5}
{"bond": "C-N", "radicals_formed": "O=[N+][O-] + OCc1cc[c]cn1", "bond_dissociation_enthalpy_kj_per_mol": 302.3}